# Computed reaction thermochemistry (isolated molecules, 298.15 K, ±0.7 kcal/mol)

reaction,type,heat of reaction (kcal/mol),Gibbs energy of reaction (kcal/mol),log10 K
CCN1CCC(C(C)(C)C)C1 + ClCl ⇌ CCN1CCC(C(C)(C)CCl)C1 + Cl,chlorination of a saturated carbon,-29.0,-28.3,20.7